# Computed geometry (isolated molecules, Å, at the energy minimum)

12
C3H5F3O
F -2.6729 -1.0835 -0.2860
F -1.1444 -1.1573 -1.8034
H 0.9231 0.7921 1.9241
H 1.5967 -0.7621 1.4190
F -1.9781 0.7305 -1.2199
O -0.7045 -0.3748 0.2339
C 1.4025 0.2607 1.1055
H 2.3524 0.7439 0.8852
H 0.9886 -0.2609 -0.9475
C -1.6011 -0.4664 -0.7500
H 0.3076 1.2975 -0.4397
C 0.5301 0.2803 -0.1213
SMILES: CCOC(F)(F)F

26
C8H13NO4
O -0.4226 -0.4796 0.7411
H 1.5141 -1.8817 -0.4409
H 0.2813 -2.2709 -2.5885
H -2.0728 -2.1768 -1.6390
C -2.3622 0.2413 -0.5929
O -3.1697 0.0462 -1.4845
C 1.1290 -1.0432 -1.0234
H -2.2129 -1.3684 0.7556
H 0.2908 0.8981 -0.6122
H 2.3614 2.6428 3.0626
H -2.6659 2.2250 -0.3722
C 0.6206 0.0061 -0.0704
H -0.8998 -2.8780 -0.5154
H -1.4092 1.5893 0.6512
O 0.4632 2.1900 1.4102
C -1.1910 -1.9658 -1.0384
C 1.4424 1.4983 1.5328
O 1.6585 0.3714 0.8201
H 3.4903 1.9250 1.8875
H -0.3683 -0.6430 -2.5216
C -0.0355 -1.4835 -1.9066
H 1.9459 -0.6272 -1.6127
C -1.5602 -0.9226 0.0045
H 2.7424 0.9002 3.1029
N -2.1517 1.4410 -0.0147
C 2.5817 1.7661 2.4649
SMILES: CC(=O)O[C@H]1CCC[C@H](C(N)=O)O1